## Conformers (computed, gas phase, atoms numbered as in the SMILES, hydrogens last, machine-learned potential, ±0.1 kcal/mol)

### CCNC(=O)c1cccc(CN)c1

conformer: shape, energy above the lowest (kcal/mol)
- 1: C1-C2-N3-C4 -81°; C2-N3-C4-O5 -3°; N3-C4-C6-C7 -161°; C9-C10-C11-N12 138°; C10-C11-N12-H25 175°, 0.00
- 2: C1-C2-N3-C4 80°; C2-N3-C4-O5 4°; N3-C4-C6-C7 -23°; C9-C10-C11-N12 -41°; C10-C11-N12-H25 176°, 0.23
- 3: C1-C2-N3-C4 -78°; C2-N3-C4-O5 -5°; N3-C4-C6-C7 25°; C9-C10-C11-N12 93°; C10-C11-N12-H25 -57°, 0.44
- 4: C1-C2-N3-C4 78°; C2-N3-C4-O5 5°; N3-C4-C6-C7 -24°; C9-C10-C11-N12 91°; C10-C11-N12-H25 59°, 0.53
- 5: C1-C2-N3-C4 78°; C2-N3-C4-O5 5°; N3-C4-C6-C7 156°; C9-C10-C11-N12 42°; C10-C11-N12-H25 -177°, 0.58

### CCNC(=O)c1cccc(Cl)c1

- 1: C1-C2-N3-C4 -78°; C2-N3-C4-O5 -5°; N3-C4-C6-C7 -157°, 0.00
- 2: C1-C2-N3-C4 82°; C2-N3-C4-O5 0°; N3-C4-C6-C7 25°, 0.31
- 3: C1-C2-N3-C4 169°; C2-N3-C4-O5 -5°; N3-C4-C6-C7 23°, 0.58
- 4: C1-C2-N3-C4 131°; C2-N3-C4-O5 156°; N3-C4-C6-C7 142°, 4.25
- 5: C1-C2-N3-C4 -67°; C2-N3-C4-O5 150°; N3-C4-C6-C7 137°, 4.35

### CCNC(=O)c1cccc(F)c1

- 1: C1-C2-N3-C4 78°; C2-N3-C4-O5 5°; N3-C4-C6-C7 -24°, 0.00
- 2: C1-C2-N3-C4 84°; C2-N3-C4-O5 1°; N3-C4-C6-C7 26°, 0.19
- 3: C1-C2-N3-C4 133°; C2-N3-C4-O5 156°; N3-C4-C6-C7 -42°, 4.41
- 4: C1-C2-N3-C4 131°; C2-N3-C4-O5 156°; N3-C4-C6-C7 143°, 4.41
- 5: C1-C2-N3-C4 70°; C2-N3-C4-O5 -149°; N3-C4-C6-C7 -139°, 4.44

### CCNC(=O)c1cccc(O)c1

- 1: C1-C2-N3-C4 78°; C2-N3-C4-O5 5°; N3-C4-C6-C7 -23°; C9-C10-O11-H22 -180°, 0.00
- 2: C1-C2-N3-C4 85°; C2-N3-C4-O5 1°; N3-C4-C6-C7 24°; C9-C10-O11-H22 -180°, 0.17
- 3: C1-C2-N3-C4 169°; C2-N3-C4-O5 -4°; N3-C4-C6-C7 21°; C9-C10-O11-H22 179°, 0.43
- 4: C1-C2-N3-C4 -80°; C2-N3-C4-O5 -5°; N3-C4-C6-C7 -156°; C9-C10-O11-H22 -1°, 0.71
- 5: C1-C2-N3-C4 84°; C2-N3-C4-O5 1°; N3-C4-C6-C7 28°; C9-C10-O11-H22 0°, 1.06